**Calculated interaction energies (gas phase, molecules kept rigid in the shapes that they have in contact, zero with the same shapes far apart, machine-learned potential, ±0.1 kcal/mol)**

C[C@@H]([SiH3])CO and CSC (dimethyl sulfide), H···S:

| distance (Å) | interaction energy (kcal/mol) |
| --- | --- |
| 1.98 | -2.4 |
| 2.18 | -5.6 |
| 2.38 | -6.3 |
| 2.58 | -5.9 |
| 2.78 | -5.2 |
| 3.08 | -3.9 |
| 3.38 | -2.8 |
| 3.88 | -1.7 |
| 4.38 | -1.0 |
| 5.38 | -0.4 |
| 6.38 | -0.2 |
| 8.38 | -0.1 |

O=C=CCCl and C=O (formaldehyde), Cl···C:

| distance (Å) | interaction energy (kcal/mol) |
| --- | --- |
| 3.06 | -2.3 |
| 3.26 | -4.4 |
| 3.46 | -4.9 |
| 3.66 | -4.6 |
| 3.86 | -4.1 |
| 4.16 | -3.2 |
| 4.46 | -2.5 |
| 4.96 | -1.6 |
| 5.46 | -1.0 |
| 6.46 | -0.4 |
| 7.46 | -0.2 |
| 9.46 | -0.1 |

c1cc[nH]c1 (pyrrole) and NC=O (formamide), H···O:

| distance (Å) | interaction energy (kcal/mol) |
| --- | --- |
| 1.61 | -4.3 |
| 1.81 | -8.4 |
| 2.01 | -9.3 |
| 2.21 | -8.8 |
| 2.41 | -7.8 |
| 2.71 | -6.0 |
| 3.01 | -4.6 |
| 3.51 | -2.8 |
| 4.01 | -1.8 |
| 5.01 | -0.8 |
| 6.01 | -0.5 |
| 8.01 | -0.2 |

C[O-] (methoxide) and CSSC (dimethyl disulfide), O···H:

| distance (Å) | interaction energy (kcal/mol) |
| --- | --- |
| 1.48 | -17.5 |
| 1.68 | -21.8 |
| 1.88 | -22.8 |
| 2.08 | -22.2 |
| 2.28 | -20.9 |
| 2.58 | -18.4 |
| 2.88 | -15.8 |
| 3.38 | -12.0 |
| 3.88 | -9.0 |
| 4.88 | -5.4 |
| 5.88 | -3.4 |
| 7.88 | -1.7 |

CP(C)CC=O and CSC (dimethyl sulfide), P···S:

| distance (Å) | interaction energy (kcal/mol) |
| --- | --- |
| 3.48 | -4.1 |
| 3.68 | -5.7 |
| 3.88 | -6.1 |
| 4.08 | -5.9 |
| 4.28 | -5.3 |
| 4.58 | -4.3 |
| 4.88 | -3.4 |
| 5.38 | -2.2 |
| 5.88 | -1.4 |
| 6.88 | -0.7 |
| 7.88 | -0.3 |
| 9.88 | -0.1 |

CC[C@@H](C)OC and FC(F)F (fluoroform), O···C:

| distance (Å) | interaction energy (kcal/mol) |
| --- | --- |
| 2.70 | -1.8 |
| 2.90 | -4.3 |
| 3.10 | -4.9 |
| 3.30 | -4.6 |
| 3.50 | -4.0 |
| 3.80 | -3.1 |
| 4.10 | -2.3 |
| 4.60 | -1.4 |
| 5.10 | -0.9 |
| 6.10 | -0.4 |
| 7.10 | -0.3 |
| 9.10 | -0.1 |